Reaction energies, computed (isolated molecules, 298.15 K, ±0.03 eV)

reaction,type,ΔH (eV),Gibbs energy of reaction (eV),log10 K
C=CCC=NC(=O)CNC(C)=O + chlorine (ClCl) = C=CCC=NC(=O)CNC(=O)CCl + hydrogen chloride (Cl),chlorination of a saturated carbon,-1.120,-1.070,18.1
C=CCC=NC(=O)CNC(C)=O + water (O) = CC(=O)NCC(=O)N=CCC(C)O,addition of water to the C=C bond,-0.625,-0.125,2.1
C=CCC=NC(=O)CNC(C)=O + methane (C) = propene (C=CC) + CC=NC(=O)CNC(C)=O,exchange of groups with methane,0.074,-0.064,1.1
C=CCC=NC(=O)CNC(C)=O + methane (C) = C=CCC=NC(C)=O + N-methylacetamide (CNC(C)=O),exchange of groups with methane,0.233,0.043,-0.7
CC(=O)C=CC(F)F + chlorine (ClCl) = CC(=O)C=CC(F)(F)Cl + hydrogen chloride (Cl),chlorination of a saturated carbon,-1.252,-1.211,20.5
CC(=O)C=CC(F)F + hydrogen chloride (Cl) = CC(=O)C(Cl)CC(F)F,addition of hydrogen chloride to the C=C bond,-0.630,-0.171,2.9
CC(=O)C=CC(F)F + hydrogen ([H][H]) = CC(=O)CCC(F)F,hydrogenation of the C=C bond,-1.402,-1.027,17.4
CC(=O)C=CC(F)F + hydrogen chloride (Cl) = CC(=O)CC(Cl)C(F)F,addition of hydrogen chloride to the C=C bond,-0.641,-0.171,2.9